**Bond lengths and angles (computed, isolated molecules, atoms numbered as in the SMILES, hydrogens last)**

CCc1csc(CC)n1

bond,length (Å)
C1-C2,1.526
C2-C3,1.495
C3:C4,1.364
C4:S5,1.712
S5:C6,1.727
C6-C7,1.496
C7-C8,1.526
C6:N9,1.301
N9:C3,1.378

angle,value (degrees)
C1-C2-C3,111.9
C2-C3-C4,126.2
C2-C3-N9,119.0
C4-C3-N9,114.7
C3-C4-S5,110.1
C4-S5-C6,89.6
S5-C6-C7,121.8
S5-C6-N9,114.2
C7-C6-N9,124.0
C6-C7-C8,111.6
C6-N9-C3,111.4

CCc1csc(F)n1

bond,length (Å)
C1-C2,1.526
C2-C3,1.493
C3:C4,1.360
C4:S5,1.725
S5:C6,1.721
C6-F7,1.319
C6:N8,1.279
N8:C3,1.388

angle,value (degrees)
C1-C2-C3,112.1
C2-C3-C4,126.4
C2-C3-N8,118.6
C4-C3-N8,115.0
C3-C4-S5,110.7
C4-S5-C6,87.4
S5-C6-F7,119.2
S5-C6-N8,117.8
F7-C6-N8,123.0
C6-N8-C3,109.2